Computed tautomers (isolated molecules, 298.15 K, from a machine-learned potential, ±0.4 kcal/mol)

| tautomer A | tautomer B | ΔH (A to B) (kcal/mol) | ΔG (A to B) (kcal/mol) |
| --- | --- | --- | --- |
| C=C(C)C(CC#N)=NO | C=C(C)C(CC#N)N=O | 19.1 | 18.4 |